Reaction enthalpies from bond strengths, calculated (gas phase, 298.15 K, bond dissociation enthalpies in kJ/mol, machine-learned potential, ±2 kJ/mol)

CC(S)CCCc1ccccc1 + CCl → C + CC(S)CC(Cl)Cc1ccccc1: ΔH -29.5 kJ/mol
  broken: H-C in CC(S)CCCc1ccccc1 413.0, C-Cl in CCl 349.7
  formed: H-C in C 438.0, C-Cl in CC(S)CC(Cl)Cc1ccccc1 354.2